Computed isomers (gas phase, 298.15 K, ±0.5 kcal/mol)

C20H24ClNO:

isomer	enthalpy above the lowest of these (kcal/mol)
Clc1ccccc1C#C[C@@]1(CC[C@@]23CCN[C@@H]2CC3)CCOC1	0.1
Clc1ccccc1C#C[C@@]1(CC[C@]23CCN[C@H]2CC3)CCOC1	0.0

C12H15N:

isomer	enthalpy above the lowest of these (kcal/mol)
C=C(C)c1cccc(/C=C/CN)c1	0.0
NCc1cccc(/C=C/C2CC2)c1	10.5

C9H15Cl:

isomer	enthalpy above the lowest of these (kcal/mol)
C=C(C)[C@H]1CC[C@H](Cl)CC1	0.0
CC(C)[C@@H]1C[C@@H]1/C=C/CCl	27.2
Cl[C@H]1CC[C@H](C2CC2)CC1	7.9
C=C[C@H]1CC[C@H](CCl)CC1	3.8
CC(C)(C)/C=C/[C@@H]1C[C@@H]1Cl	27.4
CC(C)/C=C/[C@@H]1C[C@H]1CCl	26.5

C4H6F3NO3S:

isomer	enthalpy above the lowest of these (kcal/mol)
O=CCNS(=O)(=O)CC(F)(F)F	1.0
CS(=O)(=O)C[C@@H](N=O)C(F)(F)F	47.3
O=CCS(=O)(=O)NCC(F)(F)F	0.0